# Calculated torsional energies (gas phase, the rest relaxed at each angle, atoms numbered as in the SMILES, hydrogens last, ±0.004 eV)

## O=C1CC[C@@H]1C1CC1

C4-C5-C6-C7 angle (degrees)  torsional energy (eV)
0                            0.112
30                           0.032
60                           0.057
90                           0.099
120                          0.087
150                          0.023
180                          0.030
210                          0.108
240                          0.106
270                          0.020
300                          0.016
330                          0.122

## SCCBr

S1-C2-C3-Br4 angle (degrees)  torsional energy (eV)
0                             0.333
30                            0.208
60                            0.030
90                            0.074
120                           0.189
150                           0.081
180                           0.000
210                           0.081
240                           0.189
270                           0.074
300                           0.030
330                           0.208

## C[Si](C)(C)[C@@H]1CO1

C1-Si2-C5-C6 angle (degrees)  torsional energy (eV)
0                             0.014
30                            0.008
60                            0.054
90                            0.073
120                           0.012
150                           0.008
180                           0.053
210                           0.073
240                           0.012
270                           0.008
300                           0.054
330                           0.073

## C=C/C=C/C(=O)F

C3-C4-C5-O6 angle (degrees)  torsional energy (eV)
0                            0.005
30                           0.055
60                           0.188
90                           0.306
120                          0.201
150                          0.053
180                          0.000
210                          0.053
240                          0.201
270                          0.306
300                          0.188
330                          0.055